## Computed reaction energies (gas phase, 298.15 K, ±0.6 kcal/mol)

{"reaction": "CC(Br)CCC(=O)C=CS = C=CCCC(=O)C=CS + hydrogen bromide, Br", "type": "reverse of the addition of hydrogen bromide to the C=C bond", "heat_of_reaction_kcal_per_mol": 19.0, "delta_g_kcal_per_mol": 8.5}
{"reaction": "C=CCCC(=O)C(Br)CS = C=CCCC(=O)C=CS + hydrogen bromide, Br", "type": "reverse of the addition of hydrogen bromide to the C=C bond", "heat_of_reaction_kcal_per_mol": 11.9, "delta_g_kcal_per_mol": 1.7}
{"reaction": "C=CCCC(C=CS)=NO + water, O = C=CCCC(=O)C=CS + hydroxylamine, NO", "type": "reverse of the oxime formation", "heat_of_reaction_kcal_per_mol": 8.3, "delta_g_kcal_per_mol": 7.9}
{"reaction": "C=CCCC(O)(C#N)C=CS = C=CCCC(=O)C=CS + hydrogen cyanide, C#N", "type": "reverse of the addition of hydrogen cyanide to the carbonyl group", "heat_of_reaction_kcal_per_mol": 5.5, "delta_g_kcal_per_mol": -5.6}
{"reaction": "ClC1NCCCCCN1 + hydrogen chloride, Cl = C1CCNCNCC1 + chlorine, ClCl", "type": "reverse of the chlorination of a saturated carbon", "heat_of_reaction_kcal_per_mol": 37.5, "delta_g_kcal_per_mol": 37.2}
{"reaction": "ClC1CCCNCNC1 + hydrogen chloride, Cl = C1CCNCNCC1 + chlorine, ClCl", "type": "reverse of the chlorination of a saturated carbon", "heat_of_reaction_kcal_per_mol": 32.9, "delta_g_kcal_per_mol": 32.3}
{"reaction": "CC(O)(O)CC(N)=O = CC(O)(O)CC#N + water, O", "type": "reverse of the addition of water to the C≡N bond", "heat_of_reaction_kcal_per_mol": 20.7, "delta_g_kcal_per_mol": 9.0}
{"reaction": "CC(O)(O)C(Cl)C#N + hydrogen chloride, Cl = CC(O)(O)CC#N + chlorine, ClCl", "type": "reverse of the chlorination of a saturated carbon", "heat_of_reaction_kcal_per_mol": 22.4, "delta_g_kcal_per_mol": 21.7}
{"reaction": "C=C(O)CC#N + water, O = CC(O)(O)CC#N", "type": "reverse of the loss of water", "heat_of_reaction_kcal_per_mol": -18.1, "delta_g_kcal_per_mol": -6.6}
{"reaction": "ethane, CC + N#CCC(O)O = CC(O)(O)CC#N + methane, C", "type": "reverse of the exchange of groups with methane", "heat_of_reaction_kcal_per_mol": -8.6, "delta_g_kcal_per_mol": -7.4}
{"reaction": "FC1CCC(Cl)CS1 + hydrogen chloride, Cl = FC1CCCCS1 + chlorine, ClCl", "type": "reverse of the chlorination of a saturated carbon", "heat_of_reaction_kcal_per_mol": 31.5, "delta_g_kcal_per_mol": 31.0}
{"reaction": "FC1CCCC(Cl)S1 + hydrogen chloride, Cl = FC1CCCCS1 + chlorine, ClCl", "type": "reverse of the chlorination of a saturated carbon", "heat_of_reaction_kcal_per_mol": 27.9, "delta_g_kcal_per_mol": 27.5}
{"reaction": "O=S1CCCCC1F + water, O = FC1CCCCS1 + hydrogen peroxide, OO", "type": "reverse of the oxidation of the sulfur atom with hydrogen peroxide", "heat_of_reaction_kcal_per_mol": 49.6, "delta_g_kcal_per_mol": 48.1}
{"reaction": "CC(C)C(C)(C)CO = CC(C)(CO)C1CC1 + hydrogen, [H][H]", "type": "reverse of the opening of the three-membered ring with hydrogen", "heat_of_reaction_kcal_per_mol": 35.0, "delta_g_kcal_per_mol": 26.9}
{"reaction": "CC(C)(CO)C1(Cl)CC1 + hydrogen chloride, Cl = CC(C)(CO)C1CC1 + chlorine, ClCl", "type": "reverse of the chlorination of a saturated carbon", "heat_of_reaction_kcal_per_mol": 28.6, "delta_g_kcal_per_mol": 27.9}
{"reaction": "CC(C)(C(O)Cl)C1CC1 + hydrogen chloride, Cl = CC(C)(CO)C1CC1 + chlorine, ClCl", "type": "reverse of the chlorination of a saturated carbon", "heat_of_reaction_kcal_per_mol": 34.1, "delta_g_kcal_per_mol": 33.2}
{"reaction": "CC(C)(C=O)C1CC1 + hydrogen, [H][H] = CC(C)(CO)C1CC1", "type": "reverse of the loss of hydrogen from the alcohol", "heat_of_reaction_kcal_per_mol": -17.6, "delta_g_kcal_per_mol": -8.4}
{"reaction": "ethane, CC + CCN=O = CCCN=O + methane, C", "type": "reverse of the exchange of groups with methane", "heat_of_reaction_kcal_per_mol": -2.1, "delta_g_kcal_per_mol": -1.7}
{"reaction": "CC(Cl)CN=O + hydrogen chloride, Cl = CCCN=O + chlorine, ClCl", "type": "reverse of the chlorination of a saturated carbon", "heat_of_reaction_kcal_per_mol": 29.7, "delta_g_kcal_per_mol": 29.0}
{"reaction": "O=NCCCCl + hydrogen chloride, Cl = CCCN=O + chlorine, ClCl", "type": "reverse of the chlorination of a saturated carbon", "heat_of_reaction_kcal_per_mol": 28.2, "delta_g_kcal_per_mol": 27.5}
{"reaction": "CC(O)(O)CCC(N)C#N = CC(=O)CCC(N)C#N + water, O", "type": "reverse of the hydration of the carbonyl group", "heat_of_reaction_kcal_per_mol": 5.3, "delta_g_kcal_per_mol": -7.8}
{"reaction": "CC(O)CCC(N)C#N = CC(=O)CCC(N)C#N + hydrogen, [H][H]", "type": "reverse of the hydrogenation of the C=O bond", "heat_of_reaction_kcal_per_mol": 13.9, "delta_g_kcal_per_mol": 4.4}
{"reaction": "ethane, CC + N#CC(N)CCC=O = CC(=O)CCC(N)C#N + methane, C", "type": "reverse of the exchange of groups with methane", "heat_of_reaction_kcal_per_mol": -10.3, "delta_g_kcal_per_mol": -9.3}
{"reaction": "CC(O)(C#N)CCC(N)C#N = CC(=O)CCC(N)C#N + hydrogen cyanide, C#N", "type": "reverse of the addition of hydrogen cyanide to the carbonyl group", "heat_of_reaction_kcal_per_mol": 8.7, "delta_g_kcal_per_mol": -2.5}
{"reaction": "CSC(C)C(Cl)CS + hydrogen chloride, Cl = CSC(C)CCS + chlorine, ClCl", "type": "reverse of the chlorination of a saturated carbon", "heat_of_reaction_kcal_per_mol": 29.7, "delta_g_kcal_per_mol": 29.0}
{"reaction": "CSC(CCl)CCS + hydrogen chloride, Cl = CSC(C)CCS + chlorine, ClCl", "type": "reverse of the chlorination of a saturated carbon", "heat_of_reaction_kcal_per_mol": 28.7, "delta_g_kcal_per_mol": 28.4}
{"reaction": "CCC(C)SC + methanethiol, CS = CSC(C)CCS + methane, C", "type": "reverse of the exchange of groups with methane", "heat_of_reaction_kcal_per_mol": -4.6, "delta_g_kcal_per_mol": -2.0}
{"reaction": "CC(CCS)S(C)=O + water, O = CSC(C)CCS + hydrogen peroxide, OO", "type": "reverse of the oxidation of the sulfur atom with hydrogen peroxide", "heat_of_reaction_kcal_per_mol": 52.0, "delta_g_kcal_per_mol": 50.5}